Computed geometry and vibrations (gas phase, Å, at the energy minimum):

C[Si](C)(C)[C@H]1C=C[C@H](c2ccc(C#N)cc2)C=C1, C16H19NSi

37
C[Si](C)(C)[C@H]1C=C[C@H](c2ccc(C#N)cc2)C=C1 C16H19NSi
C -0.219 -0.522 0.877
C 0.664 -0.506 -1.467
C -3.250 -2.783 1.255
H -0.254 -1.604 3.389
H -2.422 -1.557 -0.294
H -0.113 1.067 -2.683
C -0.658 1.415 -0.649
C 3.056 1.390 -2.958
C 2.662 1.824 0.053
H -1.577 1.196 1.223
H -1.174 2.347 -0.846
H 0.878 3.873 -2.905
H 2.591 1.426 -3.945
H 1.971 2.149 0.832
C 0.451 -1.152 -0.319
C -1.228 -1.476 1.484
C -0.880 0.781 0.505
H 0.753 -2.187 -0.218
H 3.565 2.431 0.130
C 0.307 0.929 -1.681
C -1.094 -1.934 2.792
H -1.915 -3.164 4.354
H 2.934 0.786 0.252
H -4.092 -3.118 0.666
H 1.148 -1.028 -2.284
H 0.781 4.169 -1.168
Si 1.885 1.995 -1.634
H 2.306 4.403 -2.019
C -2.022 -2.810 3.339
C 1.416 3.773 -1.961
H 0.538 -0.329 1.647
N -4.845 -4.872 3.577
C -2.316 -1.910 0.723
H 3.953 2.010 -2.992
C -4.067 -4.140 3.127
C -3.104 -3.236 2.570
H 3.369 0.363 -2.770

Frequencies (harmonic, cm-1): 19, 20, 41, 44, 77, 108, 138, 141, 152, 152, 161, 174, 197, 210, 217, 258, 260, 306, 316, 405, 407, 434, 487, 497, 549, 571, 572, 588, 622, 648, 656, 680, 699, 701, 730, 733, 752, 768, 775, 807, 852, 856, 862, 865, 868, 876, 913, 934, 974, 981, 987, 992, 998, 1013, 1041, 1100, 1121, 1126, 1185, 1196, 1215, 1220, 1226, 1269, 1285, 1288, 1294, 1320, 1323, 1337, 1356, 1394, 1433, 1446, 1456, 1461, 1462, 1468, 1472, 1479, 1544, 1612, 1658, 1663, 1714, 2279, 2982, 3011, 3027, 3027, 3028, 3108, 3110, 3112, 3113, 3114, 3114, 3154, 3154, 3174, 3176, 3180, 3184, 3207, 3208
Zero-point energy: 189.7 kcal/mol
Entropy at 298.15 K (vibrations below 60 cm^-1 counted as 60): 592.9 J/(mol K)
Rotational constants (GHz): 1.373, 0.142, 0.141

Cc1ccc([N+](=O)[O-])c(Cl)c1, C7H6ClNO2

17
Cc1ccc([N+](=O)[O-])c(Cl)c1 C7H6ClNO2
C 0.178 -1.208 0.824
N -2.122 -1.149 1.802
H -2.342 1.001 0.367
C -1.069 -0.604 0.944
C 1.116 -0.643 -0.034
H 2.409 1.886 -1.162
H 2.576 0.352 -2.010
Cl 0.638 -2.585 1.745
H 2.086 -1.113 -0.113
H -0.675 1.979 -1.194
C 0.825 0.499 -0.773
C 1.859 1.100 -1.680
H 1.395 1.545 -2.559
C -1.370 0.550 0.234
O -2.293 -2.357 1.796
O -2.781 -0.342 2.443
C -0.431 1.090 -0.629

Frequencies (harmonic, cm-1): 18, 52, 95, 176, 194, 233, 258, 342, 390, 431, 444, 519, 591, 618, 695, 706, 762, 838, 845, 896, 913, 981, 1024, 1064, 1077, 1157, 1184, 1244, 1286, 1325, 1392, 1420, 1423, 1497, 1500, 1521, 1587, 1631, 1648, 3046, 3115, 3138, 3192, 3199, 3222
Zero-point energy: 75.6 kcal/mol
Entropy at 298.15 K (vibrations below 60 cm^-1 counted as 60): 418.3 J/(mol K)
Rotational constants (GHz): 1.517, 0.772, 0.531